# Vibrations (calculated, isolated molecules, harmonic)

## COCCC(=S)OCc1ccc(C#N)cc1, C12H13NO2S

Vibrational wavenumbers, cm⁻¹: 14, 27, 45, 46, 71, 96, 108, 144, 198, 220, 230, 246, 303, 314, 330, 395, 405, 422, 468, 481, 547, 550, 610, 652, 657, 700, 714, 739, 830, 845, 854, 856, 970, 979, 992, 1010, 1034, 1040, 1046, 1090, 1134, 1168, 1178, 1193, 1200, 1221, 1230, 1241, 1250, 1277, 1290, 1311, 1332, 1350, 1370, 1409, 1421, 1449, 1471, 1481, 1486, 1499, 1511, 1527, 1551, 1616, 1663, 2280, 2995, 3002, 3041, 3061, 3069, 3074, 3125, 3133, 3138, 3184, 3199, 3211, 3213
Zero-point energy: 144.1 kcal/mol
Entropy at 298.15 K (vibrations below 60 cm^-1 counted as 60): 536.1 J/(mol K)
Rotational constants (GHz): 0.725, 0.297, 0.241

## C=C[C@@H]1C=CCC[C@@H]1OC, C9H14O

Vibrational wavenumbers, cm⁻¹: 86, 94, 109, 160, 199, 241, 263, 274, 392, 397, 477, 488, 521, 565, 713, 726, 747, 814, 895, 913, 943, 969, 989, 997, 1022, 1043, 1061, 1076, 1121, 1130, 1162, 1167, 1185, 1218, 1251, 1265, 1316, 1320, 1339, 1343, 1376, 1386, 1418, 1426, 1451, 1480, 1485, 1503, 1503, 1518, 1685, 1703, 2960, 2995, 3012, 3018, 3051, 3052, 3069, 3107, 3136, 3147, 3150, 3164, 3172, 3240
Zero-point energy: 133.2 kcal/mol
Entropy at 298.15 K (vibrations below 60 cm^-1 counted as 60): 408.7 J/(mol K)
Rotational constants (GHz): 1.715, 1.222, 0.896